Conformers of C[C@@H]1C[C@H](S(N)(=O)=O)[C@@H](F)[C@@H]1CCCn1cnnn1, calculated (gas phase, atoms numbered as in the SMILES, hydrogens last, machine-learned potential, ±0.4 kJ/mol)

conformer: shape, ΔE (kJ/mol)
1: C3-C4-S5-N6 174°; C4-S5-N6-H27 128°; C9-C11-C12-C13 64°; C11-C12-C13-C14 -177°; C12-C13-C14-N15 -58°, 0.00
2: C3-C4-S5-N6 60°; C4-S5-N6-H27 115°; C9-C11-C12-C13 62°; C11-C12-C13-C14 57°; C12-C13-C14-N15 57°, 1.54
3: C3-C4-S5-N6 180°; C4-S5-N6-H27 125°; C9-C11-C12-C13 61°; C11-C12-C13-C14 58°; C12-C13-C14-N15 56°, 2.85
4: C3-C4-S5-N6 61°; C4-S5-N6-H27 -120°; C9-C11-C12-C13 57°; C11-C12-C13-C14 -177°; C12-C13-C14-N15 180°, 3.85